Calculated conformers (gas phase, atoms numbered as in the SMILES, hydrogens last, ±0.4 kJ/mol)

N#CCNC(=O)CS

| conformer | shape | relative energy (kJ/mol) |
| --- | --- | --- |
| 1 | C2-C3-N4-C5 -107°; C3-N4-C5-O6 -6°; N4-C5-C7-S8 -19°; C5-C7-S8-H14 -71° | 0.0 |
| 2 | C2-C3-N4-C5 -108°; C3-N4-C5-O6 -5°; N4-C5-C7-S8 14°; C5-C7-S8-H14 73° | 0.9 |

Nc1ccc([C@H]2CC[C@H]2CC(=O)O)cc1

| conformer | shape | relative energy (kJ/mol) |
| --- | --- | --- |
| 1 | H16-N1-C2-C3 -28°; C4-C5-C6-C7 -20°; C8-C9-C10-C11 176°; C9-C10-C11-O12 6°; C10-C11-O13-H28 -180° | 0.0 |
| 2 | H16-N1-C2-C3 -155°; C4-C5-C6-C7 10°; C8-C9-C10-C11 -75°; C9-C10-C11-O12 -6°; C10-C11-O13-H28 179° | 3.9 |
| 3 | H16-N1-C2-C3 156°; C4-C5-C6-C7 -20°; C8-C9-C10-C11 -70°; C9-C10-C11-O12 -2°; C10-C11-O13-H28 180° | 5.0 |
| 4 | H16-N1-C2-C3 28°; C4-C5-C6-C7 163°; C8-C9-C10-C11 -70°; C9-C10-C11-O12 -3°; C10-C11-O13-H28 180° | 5.0 |
| 5 | H16-N1-C2-C3 27°; C4-C5-C6-C7 161°; C8-C9-C10-C11 171°; C9-C10-C11-O12 -145°; C10-C11-O13-H28 180° | 5.7 |